Geometry (computed, gas phase, Å, at the energy minimum):

N/C(Cc1ccc(F)cc1)=N\O, C8H9FN2O

Rotational constants (GHz): 2.453, 0.430, 0.408

21
C8H9FN2O
N -1.1488 1.3136 -1.6124
C -1.4668 0.0075 -1.3442
C -0.3378 -0.9601 -1.1595
C 0.5441 -0.5736 0.0030
C 0.0289 -0.5792 1.3011
C 0.8126 -0.2030 2.3827
C 2.1214 0.1846 2.1474
F 2.8838 0.5534 3.1901
C 2.6672 0.2056 0.8797
C 1.8641 -0.1778 -0.1923
N -2.6621 -0.4575 -1.2837
O -3.5837 0.6097 -1.4735
H -0.2676 1.6277 -1.2440
H -1.9091 1.9646 -1.5101
H -0.7744 -1.9455 -1.0079
H 0.2555 -0.9890 -2.0748
H -0.9993 -0.8771 1.4609
H 0.4281 -0.2045 3.3917
H 3.6923 0.5146 0.7404
H 2.2773 -0.1724 -1.1926
H -4.4257 0.1583 -1.4022

N/C(Cc1cccs1)=N/O, C6H8N2OS

Rotational constants (GHz): 2.510, 0.687, 0.626

18
C6H8N2OS
N 0.8621 1.9299 0.2460
C 0.7303 0.9785 1.2454
C -0.4266 0.0237 1.1095
C -0.5335 -0.5525 -0.2694
C -1.4365 -0.2416 -1.2485
C -1.2186 -0.9603 -2.4578
C -0.1470 -1.8007 -2.3743
S 0.5951 -1.7251 -0.8321
N 1.5451 1.0315 2.2314
O 1.2000 0.0954 3.2375
H 0.6876 1.5690 -0.6793
H 1.7279 2.4425 0.3068
H -1.3450 0.5725 1.3241
H -0.3238 -0.7561 1.8580
H -2.2310 0.4752 -1.1009
H -1.8281 -0.8587 -3.3420
H 0.2418 -2.4609 -3.1305
H 1.9002 0.2375 3.8762

NC/C(=N\O)c1ccc(C(F)(F)F)cc1, C9H9F3N2O

Rotational constants (GHz): 1.619, 0.253, 0.231

24
C9H9F3N2O
N 2.9748 -0.7874 -1.4442
C 2.4388 -1.1882 -0.1405
C 0.9605 -1.4412 -0.2661
N 0.4723 -2.5516 -0.6824
O 1.4847 -3.4729 -0.9901
C -0.0160 -0.3815 0.0569
C -1.3026 -0.6997 0.4979
C -2.2112 0.3054 0.7911
C -1.8388 1.6382 0.6440
C -2.8335 2.7255 0.9180
F -2.2443 3.8468 1.3482
F -3.5261 3.0515 -0.1841
F -3.7289 2.3649 1.8438
C -0.5638 1.9670 0.2001
C 0.3460 0.9586 -0.0890
H 3.9674 -0.6101 -1.3632
H 2.8709 -1.5592 -2.0908
H 2.9024 -2.0873 0.2713
H 2.5976 -0.3730 0.5627
H 0.9795 -4.2392 -1.2697
H -1.5773 -1.7374 0.6154
H -3.2012 0.0578 1.1450
H -0.2824 3.0031 0.0828
H 1.3308 1.2099 -0.4573